Reaction enthalpies from bond strengths (calculated, isolated molecules, 298.15 K, bond dissociation enthalpies in kJ/mol, ±2 kJ/mol)

N#CCC(=O)C=O + hydrogen chloride, Cl -> N#CCCl + glyoxal, O=CC=O: ΔH 70 kJ/mol
  broken: C-C in N#CCC(=O)C=O 303, Cl-H in hydrogen chloride, Cl 431
  formed: C-Cl in N#CCCl 297, C-H in glyoxal, O=CC=O 367

CC(=O)NCC=Cc1cccc(C)c1 + chlorine, ClCl -> CC(=O)NCC=CCl + Cc1cccc(Cl)c1: ΔH -75 kJ/mol
  broken: C-C in CC(=O)NCC=Cc1cccc(C)c1 488, Cl-Cl in chlorine, ClCl 242
  formed: C-Cl in CC(=O)NCC=CCl 399, C-Cl in Cc1cccc(Cl)c1 406